**Computed electron affinities of radicals (gas phase, 298.15 K, ±0.03 eV)**

radical	anion	electron affinity (eV)
C=C(Cc1sc(C[O])cc1C(O)=NO)[N+](=O)[O-]	C=C(Cc1sc(C[O-])cc1C(O)=NO)[N+](=O)[O-]	2.724
C=C(Cc1sc(CO)cc1C([O])=NO)[N+](=O)[O-]	C=C(Cc1sc(CO)cc1C([O-])=NO)[N+](=O)[O-]	2.999
C=C(Cc1sc(CO)cc1C(O)=N[O])[N+](=O)[O-]	C=C(Cc1sc(CO)cc1C(O)=N[O-])[N+](=O)[O-]	2.795